**Bond lengths and angles (calculated, gas phase, atoms numbered as in the SMILES, hydrogens last)**

C[Si](C)(C)BCO:

bond	length (Å)
C1-Si2	1.875
Si2-C3	1.876
Si2-C4	1.875
Si2-B5	2.021
B5-C6	1.556
C6-O7	1.428
C1-H8	1.091
C1-H9	1.091
C1-H10	1.091
C3-H11	1.090
C3-H12	1.092
C3-H13	1.091
C4-H14	1.092
C4-H15	1.091
C4-H16	1.090
B5-H17	1.197
C6-H18	1.100
C6-H19	1.101
O7-H20	0.958

angle	value (degrees)
C1-Si2-C3	109.2
C1-Si2-C4	109.2
C1-Si2-B5	111.6
C3-Si2-C4	109.1
C3-Si2-B5	108.9
C4-Si2-B5	108.9
Si2-B5-C6	122.5
B5-C6-O7	113.5

C[C@H](c1ccccc1)C1([C@H](O)[C@]2(CO)S[C@@H](NN)C[C@H]2Br)CCC1:

bond	length (Å)
C1-C2	1.531
C2-C3	1.515
C3:C4	1.397
C4:C5	1.390
C5:C6	1.390
C6:C7	1.390
C7:C8	1.391
C2-C9	1.560
C9-C10	1.551
C10-O11	1.424
C10-C12	1.549
C12-C13	1.542
C13-O14	1.406
C12-S15	1.838
S15-C16	1.824
C16-N17	1.460
N17-N18	1.422
C16-C19	1.536
C19-C20	1.526
C20-Br21	1.956
C9-C22	1.560
C22-C23	1.541
C23-C24	1.542
C8:C3	1.397
C24-C9	1.564
C20-C12	1.536
C1-H25	1.089
C1-H26	1.088
C1-H27	1.090
C2-H28	1.093
C4-H29	1.083
C5-H30	1.081
C6-H31	1.081
C7-H32	1.081
C8-H33	1.081
C10-H34	1.090
O11-H35	0.961
C13-H36	1.089
C13-H37	1.090
O14-H38	0.970
C16-H39	1.096
N17-H40	1.013
N18-H41	1.018
N18-H42	1.012
C19-H43	1.088
C19-H44	1.089
C20-H45	1.083
C22-H46	1.091
C22-H47	1.088
C23-H48	1.087
C23-H49	1.087
C24-H50	1.088
C24-H51	1.083

angle	value (degrees)
C1-C2-C3	110.9
C1-C2-C9	111.7
C3-C2-C9	114.4
C2-C3-C4	119.6
C2-C3-C8	122.6
C4-C3-C8	117.8
C3-C4-C5	121.4
C4-C5-C6	120.0
C5-C6-C7	119.3
C6-C7-C8	120.3
C7-C8-C3	121.0
C2-C9-C10	105.9
C2-C9-C22	113.3
C2-C9-C24	111.8

C[C@H](c1ccccc1)C1([C@H](O)[C@@]2(CO)S[C@@H](NN)C[C@H]2Br)CCC1:

bond	length (Å)
C1-C2	1.530
C2-C3	1.516
C3:C4	1.399
C4:C5	1.391
C5:C6	1.391
C6:C7	1.390
C7:C8	1.391
C2-C9	1.558
C9-C10	1.553
C10-O11	1.426
C10-C12	1.545
C12-C13	1.542
C13-O14	1.413
C12-S15	1.852
S15-C16	1.847
C16-N17	1.444
N17-N18	1.420
C16-C19	1.521
C19-C20	1.521
C20-Br21	1.975
C9-C22	1.561
C22-C23	1.544
C23-C24	1.544
C8:C3	1.397
C24-C9	1.556
C20-C12	1.540
C1-H25	1.089
C1-H26	1.088
C1-H27	1.089
C2-H28	1.095
C4-H29	1.081
C5-H30	1.081
C6-H31	1.081
C7-H32	1.081
C8-H33	1.083
C10-H34	1.090
O11-H35	0.962
C13-H36	1.089
C13-H37	1.090
O14-H38	0.964
C16-H39	1.090
N17-H40	1.011
N18-H41	1.011
N18-H42	1.019
C19-H43	1.089
C19-H44	1.089
C20-H45	1.085
C22-H46	1.084
C22-H47	1.088
C23-H48	1.088
C23-H49	1.087
C24-H50	1.088
C24-H51	1.086

angle	value (degrees)
C1-C2-C3	110.1
C1-C2-C9	114.5
C3-C2-C9	113.4
C2-C3-C4	122.2
C2-C3-C8	119.9
C4-C3-C8	117.9
C3-C4-C5	120.9
C4-C5-C6	120.3
C5-C6-C7	119.4
C6-C7-C8	120.0
C7-C8-C3	121.3
C2-C9-C10	107.7
C2-C9-C22	109.9
C2-C9-C24	114.4

C[C@H](c1ccccc1)C1([C@@H](O)[C@]2(CO)S[C@H](NN)C[C@@H]2Br)CCC1:

bond	length (Å)
C1-C2	1.532
C2-C3	1.514
C3:C4	1.397
C4:C5	1.390
C5:C6	1.391
C6:C7	1.389
C7:C8	1.392
C2-C9	1.558
C9-C10	1.551
C10-O11	1.423
C10-C12	1.566
C12-C13	1.540
C13-O14	1.411
C12-S15	1.845
S15-C16	1.885
C16-N17	1.426
N17-N18	1.423
C16-C19	1.525
C19-C20	1.510
C20-Br21	1.955
C9-C22	1.565
C22-C23	1.542
C23-C24	1.540
C8:C3	1.396
C24-C9	1.559
C20-C12	1.541
C1-H25	1.089
C1-H26	1.089
C1-H27	1.089
C2-H28	1.089
C4-H29	1.083
C5-H30	1.081
C6-H31	1.081
C7-H32	1.081
C8-H33	1.081
C10-H34	1.088
O11-H35	0.966
C13-H36	1.090
C13-H37	1.089
O14-H38	0.964
C16-H39	1.086
N17-H40	1.015
N18-H41	1.009
N18-H42	1.015
C19-H43	1.088
C19-H44	1.088
C20-H45	1.087
C22-H46	1.088
C22-H47	1.088
C23-H48	1.088
C23-H49	1.089
C24-H50	1.086
C24-H51	1.088

angle	value (degrees)
C1-C2-C3	111.7
C1-C2-C9	110.7
C3-C2-C9	113.2
C2-C3-C4	119.5
C2-C3-C8	122.6
C4-C3-C8	117.9
C3-C4-C5	121.4
C4-C5-C6	120.0
C5-C6-C7	119.3
C6-C7-C8	120.3
C7-C8-C3	121.0
C2-C9-C10	109.4
C2-C9-C22	119.6
C2-C9-C24	113.4

NC(=O)CC(=O)C[C@H](O)Br:

bond	length (Å)
N1-C2	1.347
C2=O3	1.223
C2-C4	1.519
C4-C5	1.522
C5=O6	1.210
C5-C7	1.509
C7-C8	1.530
C8-O9	1.370
C8-Br10	1.985
N1-H11	1.005
N1-H12	1.006
C4-H13	1.085
C4-H14	1.088
C7-H15	1.087
C7-H16	1.094
C8-H17	1.085
O9-H18	0.977

angle	value (degrees)
N1-C2-O3	123.4
N1-C2-C4	115.1
O3-C2-C4	121.5
C2-C4-C5	108.5
C4-C5-O6	119.6
C4-C5-C7	118.1
O6-C5-C7	122.2
C5-C7-C8	115.9
C7-C8-O9	116.5
C7-C8-Br10	108.1
O9-C8-Br10	111.8